Proton affinities, computed (isolated molecules, 298.15 K, ±0.5 kcal/mol)

C1CC(C2CCCO2)C1

ion formed	atom	proton affinity (kcal/mol)
C1CC(C2CCC[OH+]2)C1	O	203.7

C1COC(C2CC2)C1

ion formed	atom	proton affinity (kcal/mol)
C1C[OH+]C(C2CC2)C1	O	205.2

C=C(C)C1CCCO1

ion formed	atom	proton affinity (kcal/mol)
C=C(C)C1CCC[OH+]1	O	202.7